Effects of one substituent, computed (gas phase):

Length of the C-S bond

substituent,molecule,length of the C-S bond (Å)
aminomethyl,NCc1cccc(S(=O)(=O)NCCl)c1,1.758
ethyl,CCc1cccc(S(=O)(=O)NCCl)c1,1.758
methyl,Cc1cccc(S(=O)(=O)NCCl)c1,1.759
acetamido,CC(=O)Nc1cccc(S(=O)(=O)NCCl)c1,1.759
methoxy,COc1cccc(S(=O)(=O)NCCl)c1,1.759
H,O=S(=O)(NCCl)c1ccccc1,1.759
hydroxy,O=S(=O)(NCCl)c1cccc(O)c1,1.759
acetyl,CC(=O)c1cccc(S(=O)(=O)NCCl)c1,1.760
vinyl,C=Cc1cccc(S(=O)(=O)NCCl)c1,1.760
carbamoyl,NC(=O)c1cccc(S(=O)(=O)NCCl)c1,1.760
methoxycarbonyl,COC(=O)c1cccc(S(=O)(=O)NCCl)c1,1.761
ethynyl,C#Cc1cccc(S(=O)(=O)NCCl)c1,1.761
carboxy,O=C(O)c1cccc(S(=O)(=O)NCCl)c1,1.762
methylsulfonyl,CS(=O)(=O)c1cccc(S(=O)(=O)NCCl)c1,1.762
fluoro,O=S(=O)(NCCl)c1cccc(F)c1,1.762
chloro,O=S(=O)(NCCl)c1cccc(Cl)c1,1.762
bromo,O=S(=O)(NCCl)c1cccc(Br)c1,1.763
trifluoromethyl,O=S(=O)(NCCl)c1cccc(C(F)(F)F)c1,1.763
cyano,N#Cc1cccc(S(=O)(=O)NCCl)c1,1.764
nitro,O=[N+]([O-])c1cccc(S(=O)(=O)NCCl)c1,1.765

Length of the C=O bond

substituent,molecule,length of the C=O bond (Å)
cyano,CSCNC(=O)CC#N,1.215
trifluoromethyl,CSCNC(=O)CC(F)(F)F,1.216
acetoxy,CSCNC(=O)COC(C)=O,1.216
ethynyl,C#CCC(=O)NCSC,1.217
fluoro,CSCNC(=O)CF,1.218
vinyl,C=CCC(=O)NCSC,1.218
isopropenyl,C=C(C)CC(=O)NCSC,1.218
cyclopropyl,CSCNC(=O)CC1CC1,1.218
ethyl,CCCC(=O)NCSC,1.218
chloro,CSCNC(=O)CCl,1.219
isopropyl,CSCNC(=O)CC(C)C,1.219
benzyl,CSCNC(=O)CCc1ccccc1,1.219
bromo,CSCNC(=O)CBr,1.219
tert-butyl,CSCNC(=O)CC(C)(C)C,1.220
acetamido,CSCNC(=O)CNC(C)=O,1.220
formyl,CSCNC(=O)CC=O,1.220
hydroxy,CSCNC(=O)CO,1.221
aminomethyl,CSCNC(=O)CCN,1.221
carbamoyl,CSCNC(=O)CC(N)=O,1.224
carboxy,CSCNC(=O)CC(=O)O,1.230

Length of the N:O bond

substituent,molecule,length of the N:O bond (Å)
formyl,O=Cc1ccno1,1.383
difluoromethyl,FC(F)c1ccno1,1.388
nitro,O=[N+]([O-])c1ccno1,1.390
4-(trifluoromethyl)phenyl,FC(F)(F)c1ccc(-c2ccno2)cc1,1.391
4-cyanophenyl,N#Cc1ccc(-c2ccno2)cc1,1.391
H,c1cnoc1,1.391
methylsulfonyl,CS(=O)(=O)c1ccno1,1.391
isopropenyl,C=C(C)c1ccno1,1.392
4-fluorophenyl,Fc1ccc(-c2ccno2)cc1,1.393
4-aminophenyl,Nc1ccc(-c2ccno2)cc1,1.394
cyclobutyl,c1cc(C2CCC2)on1,1.395
2-oxopropyl,CC(=O)Cc1ccno1,1.395
ethyl,CCc1ccno1,1.395
2-furyl,c1coc(-c2ccno2)c1,1.395
cyanomethyl,N#CCc1ccno1,1.396
chloromethyl,ClCc1ccno1,1.396
fluoromethyl,FCc1ccno1,1.398
fluoro,Fc1ccno1,1.406
phenoxy,c1ccc(Oc2ccno2)cc1,1.408
hydroxy,Oc1ccno1,1.413